Reaction enthalpies from bond strengths (calculated, gas phase, 298.15 K, bond dissociation enthalpies in kcal/mol, from a machine-learned potential, ±0.5 kcal/mol)

CCC(=O)ON=CF + hydrogen ([H][H]) -> CC(=O)ON=CF + methane (C): ΔH -12.5 kcal/mol
  broken: C-C in CCC(=O)ON=CF 86.7, H-H in hydrogen ([H][H]) 104.1
  formed: C-H in CC(=O)ON=CF 98.6, C-H in methane (C) 104.7